Bond dissociation enthalpies of COC1CC(CO)CCC1=O, calculated (isolated molecules, 298.15 K, machine-learned potential, ±0.5 kcal/mol):

| bond | radicals formed | bond dissociation enthalpy (kcal/mol) |
| --- | --- | --- |
| O-H | COC1CC(C[O])CCC1=O + [H] | 104.7 |
| C-H | COC1[CH]C(CO)CCC1=O + [H] | 98.9 |
| C-H | COC1CC(CO)[CH]CC1=O + [H] | 98.5 |
| C-H | [CH2]OC1CC(CO)CCC1=O + [H] | 96.3 |
| C-H | COC1C[C](CO)CCC1=O + [H] | 95.4 |
| C-H | COC1CC([CH]O)CCC1=O + [H] | 95.4 |
| C-O | [CH2]C1CCC(=O)C(OC)C1 + [OH] | 94.4 |
| C-H | COC1CC(CO)C[CH]C1=O + [H] | 90.7 |
| C-C | COC1C[CH]CCC1=O + [CH2]O | 86.2 |
| C-H | CO[C]1CC(CO)CCC1=O + [H] | 82.6 |
| C-O | [CH3] + [O]C1CC(CO)CCC1=O | 81.6 |
| C-O | C[O] + O=C1[CH]CC(CO)CC1 | 77.2 |